Computed bonds broken and formed (isolated molecules, 298.15 K, bond dissociation enthalpies in kJ/mol, machine-learned potential, ±2 kJ/mol)

CC(=O)C1CCCC1C(=O)O + [H][H] (hydrogen) -> CC=O (acetaldehyde) + O=C(O)C1CCCC1 (carboxycyclopentane): ΔH -2.9 kJ/mol
  broken: C-C in CC(=O)C1CCCC1C(=O)O 340.6, H-H in [H][H] (hydrogen) 435.4
  formed: C-H in CC=O (acetaldehyde) 372.9, C-H in O=C(O)C1CCCC1 (carboxycyclopentane) 406.0

OCn1cncn1 + CCl (chloromethane) -> C (methane) + OC(Cl)n1cncn1: ΔH -22.6 kJ/mol
  broken: H-C in OCn1cncn1 388.2, C-Cl in CCl (chloromethane) 349.7
  formed: H-C in C (methane) 438.0, C-Cl in OC(Cl)n1cncn1 322.5

C=Cc1ccc2c(Cc3ccccc3)c[nH]c2c1 + Cl (hydrogen chloride) -> Clc1ccccc1 (chlorobenzene) + C=Cc1ccc2c(C)c[nH]c2c1: ΔH 33.0 kJ/mol
  broken: C-C in C=Cc1ccc2c(Cc3ccccc3)c[nH]c2c1 380.2, Cl-H in Cl (hydrogen chloride) 431.1
  formed: C-Cl in Clc1ccccc1 (chlorobenzene) 405.4, C-H in C=Cc1ccc2c(C)c[nH]c2c1 372.9